Relaxed molecules, calculated positions (Å). Atoms in the order of the SMILES, hydrogens last

# C#CCCC(=O)OC(=O)CN

atom x y z
C1 -4.489 -0.392 0.747
C2 -3.403 -0.617 0.277
C3 -2.079 -0.861 -0.290
C4 -1.201 0.380 -0.206
C5 0.153 0.142 -0.800
O6 0.546 -0.878 -1.290
O7 0.894 1.295 -0.787
C8 2.274 1.200 -0.815
O9 2.902 2.004 -1.429
C10 2.885 0.108 0.041
N11 2.072 -0.193 1.210
H12 -5.451 -0.205 1.156
H13 -1.598 -1.685 0.237
H14 -2.177 -1.175 -1.330
H15 -1.055 0.691 0.828
H16 -1.658 1.224 -0.724
H17 3.901 0.442 0.258
H18 2.948 -0.778 -0.586
H19 2.249 -1.132 1.531
H20 2.289 0.434 1.971

# C[C@@H](CO)[S@](C)=O

atom x y z
C1 1.255 0.912 -0.842
C2 0.634 -0.413 -0.432
C3 0.806 -0.722 1.052
O4 0.524 -2.060 1.371
S5 -1.111 -0.505 -0.947
C6 -1.746 0.975 -0.153
O7 -1.715 -1.648 -0.199
H8 0.970 1.196 -1.856
H9 0.959 1.714 -0.165
H10 2.340 0.832 -0.811
H11 1.083 -1.233 -0.997
H12 0.203 -0.028 1.651
H13 1.849 -0.541 1.315
H14 -0.369 -2.233 1.041
H15 -2.822 0.933 -0.298
H16 -1.518 0.961 0.909
H17 -1.342 1.861 -0.637

# C=C[C@@H](O/C=C\C#N)B(O)O

atom x y z
C1 -1.990 -1.760 -0.747
C2 -0.741 -1.310 -0.645
C3 -0.384 0.142 -0.621
O4 0.459 0.444 0.521
C5 -0.095 0.278 1.728
C6 0.588 0.540 2.852
C7 1.934 1.001 2.802
N8 3.029 1.377 2.750
B9 0.452 0.607 -1.897
O10 -0.145 0.503 -3.109
O11 1.710 1.089 -1.777
H12 -2.828 -1.077 -0.799
H13 -2.205 -2.817 -0.802
H14 0.090 -2.005 -0.596
H15 -1.299 0.741 -0.550
H16 -1.115 -0.083 1.755
H17 0.121 0.401 3.812
H18 0.424 0.811 -3.818
H19 1.997 1.120 -0.859